Enthalpies of isomers, computed (gas phase, 298.15 K)

**C10H16 (±0.8 kJ/mol)**

isomer: enthalpy above the lowest of these (kJ/mol)
- C=CC/C=C\C(=C)C(C)C: 10
- C=CC/C=C/C(=C)C(C)C: 0

**C8H11F (±0.8 kJ/mol)**

- C=CC/C=C\C(=C)CF: 12
- C=CC/C=C/C(=C)CF: 0

**C11H11NO (±1 kJ/mol)**

- N#Cc1ccc([C@@H]2CC[C@@H]2O)cc1: 5
- N#Cc1ccc([C@@H]2CC[C@H]2O)cc1: 0

**C12H20O (±1 kJ/mol)**

- C=C[C@@H](O/C=C/C(C)C)C1CCC1: 1
- C=C[C@@H](O/C=C\C(C)C)C1CCC1: 0

**C11H9N3O3 (±3 kJ/mol)**

- COc1ccc(-c2ccnc([N+](=O)[O-])n2)cc1: 213
- O=C(Cc1cccc([N+](=O)[O-])c1)n1cccn1: 183
- C#C[C@@H](Oc1cccc(CO)n1)C(=O)NC#N: 143
- CC(=O)Nc1ccc2ccc([N+](=O)[O-])nc2c1: 89
- CC(=O)Nc1ccc2ccc([N+](=O)[O-])cc2n1: 58
- COC(=O)c1cnnn1C(=O)c1ccccc1: 0

**C11H20Si (±0.9 kJ/mol)**

- C[Si](C)(C)/C=C\[C@@H]1C[C@@H]1C1CC1: 8
- C[Si](C)(C)/C=C/[C@@H]1C[C@H]1C1CC1: 2
- C[Si](C)(C)/C=C\[C@@H]1C[C@H]1C1CC1: 1
- C[Si](C)(C)/C=C/[C@@H]1C[C@@H]1C1CC1: 0

**C9H17NO3 (±1 kJ/mol)**

- COC(=O)C/C(=N/CC(C)C)OC: 17
- COC(=O)C/C(=N\CC(C)C)OC: 0

**C14H21N3O4S (±1.3 kJ/mol)**

- COC(=O)[C@@H]1CCCC[C@@H]1C/C=C\n1nncc1S(C)(=O)=O: 16
- COC(=O)[C@@H]1CCCC[C@H]1C/C=C\n1nncc1S(C)(=O)=O: 15
- COC(=O)[C@@H]1CCCC[C@@H]1C/C=C/n1nncc1S(C)(=O)=O: 12
- COC(=O)[C@@H]1CCCC[C@H]1C/C=C/n1nncc1S(C)(=O)=O: 0